## Dissociation curves, computed (gas phase, molecules kept rigid in the shapes that they have in contact, zero with the same shapes far apart, ±0.1 kcal/mol)

### CC/C(O)=C/Br and chloroform (ClC(Cl)Cl), Br···H

distance (Å): energy (kcal/mol)
2.46: -3.0
2.66: -4.7
2.86: -5.1
3.06: -4.8
3.26: -4.4
3.56: -3.5
3.86: -2.7
4.36: -1.7
4.86: -1.1
5.86: -0.4
6.86: -0.2
8.86: 0.0

### C/C(C#N)=N/O and furan (c1ccoc1), H···C

1.89: -1.8
2.09: -4.3
2.29: -4.9
2.49: -4.6
2.69: -4.0
2.99: -3.0
3.29: -2.2
3.79: -1.4
4.29: -0.9
5.29: -0.4
6.29: -0.2
8.29: -0.1

### COC/C=C/N and fluorobenzene (Fc1ccccc1), O···C

3.04: -2.6
3.24: -4.2
3.44: -4.6
3.64: -4.4
3.84: -3.9
4.14: -3.2
4.44: -2.5
4.94: -1.6
5.44: -1.1
6.44: -0.5
7.44: -0.3
9.44: -0.1